## Proton affinities of C=CC(Cl)CC(C=C)OC(C)=O, calculated (isolated molecules, 298.15 K, ±0.5 kcal/mol)

ion formed	atom	proton affinity (kcal/mol)
C=CC(Cl)CC(C=C)OC(C)=[OH+]	O	202.7
C=CC(Cl)CC(C=C)[OH+]C(C)=O	O	191.2